**Binding of pairs of molecules, calculated (isolated molecules, best geometry found, against the relaxed molecules far apart, ±0.4 kJ/mol)**

{"pair": "O=C=C/C=C/F with c1cc[nH]c1 (pyrrole)", "binding_energy_kj_per_mol": 21, "closest_contact": "H···C 2.62 Å"}
{"pair": "O=CC=O (glyoxal) with CS (methanethiol)", "binding_energy_kj_per_mol": 18, "closest_contact": "O···H 2.40 Å"}
{"pair": "[SiH3]C1=CCC1 with C=O (formaldehyde)", "binding_energy_kj_per_mol": 15, "closest_contact": "H···O 2.68 Å"}